Geometry and vibrations (computed, isolated molecules, Å, at the energy minimum):

C=C/N=C/C=C\c1ccc(C)cc1, C12H13N:

26
C=C/N=C/C=C\c1ccc(C)cc1
C -3.0095 -2.4158 3.8185
C -2.2387 -1.7676 2.9408
N -2.8007 -1.0209 1.9037
C -1.9762 -0.4294 1.1147
C -2.4651 0.4062 0.0364
C -1.7023 1.0095 -0.8960
C -0.2541 0.8592 -1.0930
C 0.5128 1.9803 -1.4267
C 1.8831 1.8771 -1.6151
C 2.5343 0.6482 -1.4988
C 4.0221 0.5459 -1.6772
C 1.7652 -0.4755 -1.2027
C 0.3932 -0.3761 -1.0042
H -2.5716 -2.9909 4.6193
H -4.0851 -2.3676 3.7344
H -1.1520 -1.8041 3.0125
H -0.8959 -0.5105 1.2600
H -3.5330 0.5803 0.0408
H -2.1961 1.6959 -1.5745
H 0.0273 2.9426 -1.5264
H 2.4565 2.7615 -1.8612
H 4.3153 -0.4616 -1.9656
H 4.5391 0.7893 -0.7481
H 4.3744 1.2374 -2.4407
H 2.2427 -1.4447 -1.1389
H -0.1858 -1.2688 -0.8119

Harmonic vibrations (cm^-1): 18, 36, 49, 98, 111, 150, 191, 217, 264, 296, 352, 397, 416, 458, 490, 525, 536, 645, 678, 716, 729, 767, 785, 834, 856, 861, 918, 967, 972, 974, 988, 997, 1009, 1016, 1040, 1064, 1111, 1133, 1185, 1204, 1214, 1245, 1257, 1321, 1326, 1342, 1356, 1418, 1424, 1435, 1455, 1496, 1500, 1550, 1608, 1622, 1651, 1662, 1687, 3039, 3053, 3089, 3106, 3129, 3154, 3166, 3169, 3173, 3185, 3189, 3194, 3265
Zero-point energy: 135.1 kcal/mol
Entropy at 298.15 K (vibrations below 60 cm^-1 counted as 60): 471.7 J/(mol K)
Rotational constants (GHz): 1.703, 0.335, 0.292

C=C/N=C\C=C/c1cccs1, C9H9NS:

20
C=C/N=C\C=C/c1cccs1
C -3.9526 1.5961 1.4675
C -2.6649 1.3010 1.2648
N -2.3153 0.2196 0.4507
C -1.0923 -0.1795 0.4148
C 0.0235 0.2621 1.2455
C 1.3215 0.0307 0.9612
C 1.8483 -0.5343 -0.2701
C 1.3641 -0.4662 -1.5567
C 2.1879 -1.1365 -2.4951
C 3.2912 -1.6985 -1.9151
S 3.3344 -1.4105 -0.2326
H -4.7253 0.9967 1.0084
H -4.2371 2.4286 2.0923
H -1.8866 1.9165 1.7059
H -0.8764 -0.9844 -0.2821
H -0.2035 0.7393 2.1886
H 2.0571 0.2938 1.7122
H 0.4728 0.0818 -1.8202
H 1.9779 -1.1920 -3.5516
H 4.0754 -2.2641 -2.3885

Harmonic vibrations (cm^-1): 33, 48, 78, 123, 155, 222, 245, 338, 389, 450, 505, 529, 583, 593, 696, 715, 736, 758, 789, 796, 857, 873, 923, 926, 928, 966, 986, 998, 1065, 1087, 1097, 1148, 1169, 1232, 1285, 1333, 1390, 1396, 1433, 1448, 1474, 1561, 1616, 1645, 1667, 3127, 3130, 3159, 3163, 3194, 3218, 3230, 3255, 3262
Zero-point energy: 97.2 kcal/mol
Entropy at 298.15 K (vibrations below 60 cm^-1 counted as 60): 429.2 J/(mol K)
Rotational constants (GHz): 3.294, 0.387, 0.354

C=C/N=C\C=C/c1ccncc1, C10H10N2:

22
C=C/N=C\C=C/c1ccncc1
C 1.0392 4.6376 0.7222
C 0.9876 3.3619 0.3276
N 0.0672 2.4876 0.9132
C 0.1526 1.2238 0.6914
C 1.2102 0.5092 -0.0219
C 1.1250 -0.7673 -0.4406
C -0.0603 -1.6322 -0.3961
C 0.0874 -2.9952 -0.1319
C -1.0373 -3.8061 -0.0876
N -2.2800 -3.3657 -0.3047
C -2.4145 -2.0670 -0.5820
C -1.3541 -1.1709 -0.6420
H 1.7444 5.3239 0.2792
H 0.3757 4.9941 1.4962
H 1.6371 3.0095 -0.4680
H -0.6278 0.6129 1.1349
H 2.1586 1.0126 -0.1480
H 2.0196 -1.2280 -0.8435
H 1.0670 -3.4158 0.0493
H -0.9389 -4.8617 0.1290
H -3.4231 -1.7242 -0.7724
H -1.5355 -0.1388 -0.9044

Harmonic vibrations (cm^-1): 30, 48, 75, 115, 153, 232, 236, 346, 387, 387, 440, 490, 548, 625, 674, 694, 753, 760, 788, 814, 859, 889, 926, 932, 961, 984, 988, 1004, 1005, 1008, 1082, 1092, 1110, 1167, 1214, 1234, 1244, 1282, 1334, 1361, 1394, 1435, 1440, 1457, 1528, 1592, 1618, 1644, 1655, 1673, 3129, 3136, 3157, 3165, 3176, 3178, 3194, 3195, 3206, 3264
Zero-point energy: 110.8 kcal/mol
Entropy at 298.15 K (vibrations below 60 cm^-1 counted as 60): 432.9 J/(mol K)
Rotational constants (GHz): 3.090, 0.387, 0.354

C=C/N=C\C=C\c1ccncc1, C10H10N2:

22
C=C/N=C\C=C\c1ccncc1
C -4.8274 0.8852 0.4723
C -3.5458 0.6229 0.1992
N -3.0812 0.7412 -1.1122
C -1.8411 0.5418 -1.3878
C -0.7398 0.2078 -0.4958
C 0.4994 0.0308 -0.9866
C 1.6957 -0.2945 -0.2114
C 1.7275 -0.3181 1.1855
C 2.9102 -0.6437 1.8302
N 4.0513 -0.9424 1.1985
C 4.0185 -0.9149 -0.1344
C 2.8848 -0.5992 -0.8732
H -5.2079 0.7995 1.4786
H -5.4969 1.1890 -0.3190
H -2.8755 0.3120 0.9945
H -1.5678 0.6447 -2.4361
H -0.9223 0.1069 0.5640
H 0.6446 0.1260 -2.0581
H 0.8527 -0.0784 1.7725
H 2.9488 -0.6644 2.9114
H 4.9454 -1.1560 -0.6384
H 2.9269 -0.5962 -1.9539

Harmonic vibrations (cm^-1): 22, 52, 72, 97, 123, 204, 256, 286, 356, 382, 412, 482, 538, 605, 675, 688, 731, 753, 814, 864, 869, 885, 929, 932, 944, 978, 979, 999, 1004, 1008, 1090, 1108, 1122, 1178, 1225, 1244, 1265, 1291, 1326, 1359, 1365, 1415, 1443, 1451, 1530, 1598, 1622, 1644, 1658, 1678, 3109, 3132, 3145, 3164, 3174, 3178, 3194, 3201, 3210, 3264
Zero-point energy: 110.5 kcal/mol
Entropy at 298.15 K (vibrations below 60 cm^-1 counted as 60): 440.3 J/(mol K)
Rotational constants (GHz): 3.202, 0.339, 0.307